## Bond strengths (computed, isolated molecules, 298.15 K, machine-learned potential, ±0.02 eV)

### N#CC(O)(COC(F)(F)F)C1CCC1

bond: radicals formed; bond dissociation enthalpy (eV)
C-C: [C]#N + O[C](COC(F)(F)F)C1CCC1; 4.816
C-O: N#C[C](COC(F)(F)F)C1CCC1 + [OH]; 3.737
C-C: N#C[C](O)C1CCC1 + [CH2]OC(F)(F)F; 3.322
C-O: [CH2]C(O)(C#N)C1CCC1 + [O]C(F)(F)F; 4.290
C-O: N#CC(O)(C[O])C1CCC1 + F[C](F)F; 4.487
C-F: N#CC(O)(CO[C](F)F)C1CCC1 + [F]; 5.556
C-C: N#C[C](O)COC(F)(F)F + [CH]1CCC1; 3.569
O-H: N#CC([O])(COC(F)(F)F)C1CCC1 + [H]; 4.744
C-H: N#CC(O)([CH]OC(F)(F)F)C1CCC1 + [H]; 4.374
C-H: N#CC(O)(COC(F)(F)F)[C]1CCC1 + [H]; 4.356
C-H: N#CC(O)(COC(F)(F)F)C1[CH]CC1 + [H]; 4.350
C-H: N#CC(O)(COC(F)(F)F)C1C[CH]C1 + [H]; 4.357

### C=C(C)C1CN1C(=O)OC

C-C: C=[C]C1CN1C(=O)OC + [CH3]; 4.369
C-C: C=[C]C + COC(=O)N1[CH]C1; 4.617
C-N: C=C(C)C1C[N]1 + CO[C]=O; 3.902
C-O: C=C(C)C1CN1[C]=O + C[O]; 4.348
C-O: C=C(C)C1CN1C([O])=O + [CH3]; 3.760
C-H: [CH]=C(C)C1CN1C(=O)OC + [H]; 4.903
C-H: [CH2]C(=C)C1CN1C(=O)OC + [H]; 3.837
C-H: C=C(C)[C]1CN1C(=O)OC + [H]; 4.157
C-H: C=C(C)C1[CH]N1C(=O)OC + [H]; 4.660
C-H: [CH2]OC(=O)N1CC1C(=C)C + [H]; 4.309

### CC(C)C(O)C(=O)OC[N+](=O)[O-]

C-C: [CH3] + C[CH]C(O)C(=O)OC[N+](=O)[O-]; 3.892
C-C: C[CH]C + O=C([CH]O)OC[N+](=O)[O-]; 3.233
C-O: CC(C)[CH]C(=O)OC[N+](=O)[O-] + [OH]; 3.880
C-C: CC(C)[CH]O + O=[C]OC[N+](=O)[O-]; 4.088
C-O: CC(C)C(O)[C]=O + [O]C[N+](=O)[O-]; 4.338
C-O: CC(C)C(O)C([O])=O + [CH2][N+](=O)[O-]; 3.874
C-H: [CH2]C(C)C(O)C(=O)OC[N+](=O)[O-] + [H]; 4.441
C-H: C[C](C)C(O)C(=O)OC[N+](=O)[O-] + [H]; 4.208
C-H: CC(C)[C](O)C(=O)OC[N+](=O)[O-] + [H]; 3.574
O-H: CC(C)C([O])C(=O)OC[N+](=O)[O-] + [H]; 4.746
C-H: CC(C)C(O)C(=O)O[CH][N+](=O)[O-] + [H]; 4.346
C-N: [CH2]OC(=O)C(O)C(C)C + O=[N+][O-]; 2.541

### N#CCC(=O)c1ccc(C#N)cc1

C-C: [C]#N + [CH2]C(=O)c1ccc(C#N)cc1; 4.819
C-C: [CH2]C#N + N#Cc1ccc([C]=O)cc1; 3.227
C-C: N#CC[C]=O + N#Cc1cc[c]cc1; 4.268
C-C: N#CCC(=O)c1cc[c]cc1 + [C]#N; 5.726
C-H: N#C[CH]C(=O)c1ccc(C#N)cc1 + [H]; 3.909
C-H: N#CCC(=O)c1[c]cc(C#N)cc1 + [H]; 4.886
C-H: N#CCC(=O)c1c[c]c(C#N)cc1 + [H]; 4.981

### N#CC(S)CC=O

C-C: [C]#N + O=CC[CH]S; 4.772
C-S: N#C[CH]CC=O + [SH]; 2.768
C-C: N#C[CH]S + [CH2]C=O; 2.947
C-C: [CH2]C(S)C#N + [CH]=O; 3.646
C-H: N#C[C](S)CC=O + [H]; 3.746
S-H: N#CC([S])CC=O + [H]; 3.848
C-H: N#CC(S)[CH]C=O + [H]; 3.991
C-H: N#CC(S)C[C]=O + [H]; 3.936

### Cc1ccc(CC(=O)c2cccs2)cc1

C-C: [CH3] + O=C(Cc1cc[c]cc1)c1cccs1; 4.489
C-C: Cc1cc[c]cc1 + [CH2]C(=O)c1cccs1; 4.232
C-C: [CH2]c1ccc(C)cc1 + O=[C]c1cccs1; 3.120
C-C: Cc1ccc(C[C]=O)cc1 + [c]1cccs1; 4.545
C-H: [CH2]c1ccc(CC(=O)c2cccs2)cc1 + [H]; 3.875
C-H: Cc1[c]cc(CC(=O)c2cccs2)cc1 + [H]; 4.877
C-H: Cc1c[c]c(CC(=O)c2cccs2)cc1 + [H]; 4.871
C-H: Cc1ccc([CH]C(=O)c2cccs2)cc1 + [H]; 3.608
C-H: Cc1ccc(CC(=O)c2[c]ccs2)cc1 + [H]; 4.988
C-H: Cc1ccc(CC(=O)c2c[c]cs2)cc1 + [H]; 5.012
C-H: Cc1ccc(CC(=O)c2cc[c]s2)cc1 + [H]; 5.084

### NC(=O)c1ccc2ccccc2n1

C-N: [NH2] + O=[C]c1ccc2ccccc2n1; 4.548
C-C: N[C]=O + [c]1ccc2ccccc2n1; 4.291
N-H: [NH]C(=O)c1ccc2ccccc2n1 + [H]; 5.034
C-H: NC(=O)c1[c]cc2ccccc2n1 + [H]; 5.018
C-H: NC(=O)c1c[c]c2ccccc2n1 + [H]; 4.884
C-H: NC(=O)c1ccc2[c]cccc2n1 + [H]; 4.906
C-H: NC(=O)c1ccc2c[c]ccc2n1 + [H]; 4.907
C-H: NC(=O)c1ccc2cc[c]cc2n1 + [H]; 4.896
C-H: NC(=O)c1ccc2ccc[c]c2n1 + [H]; 4.977

### CCc1cccc(C(C)=O)c1

C-C: [CH3] + [CH2]c1cccc(C(C)=O)c1; 3.376
C-C: [CH2]C + CC(=O)c1c[c]ccc1; 4.443
C-C: CCc1c[c]ccc1 + C[C]=O; 4.243
C-C: CCc1cccc([C]=O)c1 + [CH3]; 3.678
C-H: [CH2]Cc1cccc(C(C)=O)c1 + [H]; 4.411
C-H: C[CH]c1cccc(C(C)=O)c1 + [H]; 3.800
C-H: CCc1[c]ccc(C(C)=O)c1 + [H]; 4.885
C-H: CCc1c[c]cc(C(C)=O)c1 + [H]; 4.887
C-H: CCc1cc[c]c(C(C)=O)c1 + [H]; 4.860
C-H: [CH2]C(=O)c1cccc(CC)c1 + [H]; 4.192
C-H: CCc1[c]c(C(C)=O)ccc1 + [H]; 4.845